Computed reaction energies (isolated molecules, 298.15 K, ±0.6 kcal/mol):

| reaction | ΔH (kcal/mol) | ΔG (kcal/mol) |
| --- | --- | --- |
| C=CCN1CC1c1ccc(C#N)cc1 + nitric acid, O[N+](=O)[O-] = C=CCN1CC1c1ccc(C#N)cc1[N+](=O)[O-] + water, O | -25.5 | -24.1 |
| C=CCN1CC1c1ccc(C#N)cc1 + water, O = C=CCN1CC1c1ccc(C(N)=O)cc1 | -16.8 | -5.7 |
| C=CCN1CC1c1ccc(C#N)cc1 + nitric acid, O[N+](=O)[O-] = C=CCN1CC1c1ccc(C#N)c([N+](=O)[O-])c1 + water, O | -23.7 | -22.3 |
| C=CCN1CC1c1ccc(C#N)cc1 + 1,3-butadiene, C=CC=C = N#Cc1ccc(C2CN2CC2CC=CCC2)cc1 | -39.8 | -24.6 |
| Nc1cccc(F)c1C=C[N+](=O)[O-] + hydrogen chloride, Cl = Nc1cccc(F)c1C(Cl)C[N+](=O)[O-] | -12.0 | -1.0 |
| Nc1cccc(F)c1C=C[N+](=O)[O-] + chlorine, ClCl = Nc1cc(Cl)cc(F)c1C=C[N+](=O)[O-] + hydrogen chloride, Cl | -28.5 | -27.9 |
| Nc1cccc(F)c1C=C[N+](=O)[O-] + chlorine, ClCl = Nc1ccc(Cl)c(F)c1C=C[N+](=O)[O-] + hydrogen chloride, Cl | -25.7 | -25.2 |
| Nc1cccc(F)c1C=C[N+](=O)[O-] + water, O = Nc1cccc(F)c1C(O)C[N+](=O)[O-] | -11.7 | 0.3 |
| O=C(CCl)OP(=O)(O)O + water, O = O=C(CO)OP(=O)(O)O + hydrogen chloride, Cl | 1.3 | 1.7 |
| O=C(CCl)OP(=O)(O)O + methane, C = chloroethane, CCCl + O=COP(=O)(O)O | 4.5 | 2.7 |
| O=C(CCl)OP(=O)(O)O + methane, C = acetyl phosphate, CC(=O)OP(=O)(O)O + chloromethane, CCl | -2.3 | -3.8 |
| O=C(CCl)OP(=O)(O)O + water, O = O=C(O)CCl + phosphoric acid, O=P(O)(O)O | -4.5 | -6.0 |
| C=CCC(=O)N(C)CC=C + bromine, BrBr = C=CCC(=O)N(C)CC(Br)CBr | -29.6 | -17.4 |
| C=CCC(=O)N(C)CC=C + 1,3-butadiene, C=CC=C = C=CCN(C)C(=O)CC1CC=CCC1 | -40.1 | -24.9 |
| C=CCC(=O)N(C)CC=C + hydrogen chloride, Cl = C=CCN(C)C(=O)CCCCl | -16.6 | -5.6 |
| C=CCC(=O)N(C)CC=C + bromine, BrBr = C=CCN(C)C(=O)CC(Br)CBr | -30.1 | -18.4 |
| O=Cc1ncnc(O)n1 + methanol, CO = COC(O)c1ncnc(O)n1 | -15.7 | -2.8 |
| O=Cc1ncnc(O)n1 + water, O = Oc1ncnc(C(O)O)n1 | -10.5 | 0.9 |
| O=Cc1ncnc(O)n1 + hydrogen, [H][H] = OCc1ncnc(O)n1 | -24.2 | -15.6 |
| CN(C)CC#CCO + chlorine, ClCl = CN(C)C(Cl)C#CCO + hydrogen chloride, Cl | -32.4 | -31.8 |
| CN(C)CC#CCO + hydrogen, [H][H] = CN(C)CC=CCO | -42.8 | -32.0 |
| CN(C)CC#CCO + methane, C = CC#CCO + trimethylamine, CN(C)C | 2.3 | 0.7 |
| CN(C)CC#CCO = CN(C)CC#CC=O + hydrogen, [H][H] | 17.6 | 8.9 |